**Conformers (calculated, gas phase, atoms numbered as in the SMILES, hydrogens last, ±0.004 eV)**

**O=C(CO)c1cc2c(cc1Br)[C@@H](C(=O)OC(O)O)CN2**

conformer: shape | relative energy (eV)
1: O1-C2-C3-O4 -10°; C2-C3-O4-H23 10°; O1-C2-C5-C6 17°; C8-C12-C13-O14 105°; C12-C13-O15-C16 -179°; hydrogen bond O4-H···O1 1.96 Å; hydrogen bond O18-H···O14 2.08 Å | 0.000
2: O1-C2-C3-O4 -7°; C2-C3-O4-H23 6°; O1-C2-C5-C6 -66°; C8-C12-C13-O14 100°; C12-C13-O15-C16 -179°; hydrogen bond O4-H···O1 2.04 Å; hydrogen bond O18-H···O14 2.09 Å | 0.014
3: O1-C2-C3-O4 -8°; C2-C3-O4-H23 7°; O1-C2-C5-C6 -66°; C8-C12-C13-O14 111°; C12-C13-O15-C16 173°; hydrogen bond O4-H···O1 2.04 Å; hydrogen bond O18-H···O14 2.06 Å | 0.019
4: O1-C2-C3-O4 9°; C2-C3-O4-H23 -9°; O1-C2-C5-C6 -15°; C8-C12-C13-O14 -20°; C12-C13-O15-C16 -177°; hydrogen bond O4-H···O1 1.96 Å; hydrogen bond O17-H···O14 2.06 Å | 0.058
5: O1-C2-C3-O4 -5°; C2-C3-O4-H23 5°; O1-C2-C5-C6 8°; C8-C12-C13-O14 -19°; C12-C13-O15-C16 -178°; hydrogen bond O4-H···O1 1.95 Å; hydrogen bond O17-H···O14 2.06 Å | 0.061

**O=C(CO)c1ccc(NC(=O)c2cccnn2)cc1**

1: O1-C2-C3-O4 0°; C2-C3-O4-H22 0°; O1-C2-C5-C6 0°; C7-C8-N9-C10 -178°; C8-N9-C10-O11 -1°; hydrogen bond O4-H···O1 1.98 Å; hydrogen bond N9-H···N17 2.10 Å | 0.000
2: O1-C2-C3-O4 122°; C2-C3-O4-H22 -67°; O1-C2-C5-C6 178°; C7-C8-N9-C10 179°; C8-N9-C10-O11 0°; hydrogen bond N9-H···N17 2.10 Å | 0.212
3: O1-C2-C3-O4 121°; C2-C3-O4-H22 57°; O1-C2-C5-C6 -19°; C7-C8-N9-C10 179°; C8-N9-C10-O11 0°; hydrogen bond N9-H···N17 2.10 Å | 0.256
4: O1-C2-C3-O4 131°; C2-C3-O4-H22 -165°; O1-C2-C5-C6 -7°; C7-C8-N9-C10 180°; C8-N9-C10-O11 -1°; hydrogen bond N9-H···N17 2.11 Å | 0.259

**O=C(CO)c1conc1OC(F)(F)F**

1: O1-C2-C3-O4 0°; C2-C3-O4-H17 0°; O1-C2-C5-C6 1°; N8-C9-O10-C11 1°; C9-O10-C11-F12 61°; hydrogen bond O4-H···O1 2.02 Å | 0.000
2: O1-C2-C3-O4 -1°; C2-C3-O4-H17 1°; O1-C2-C5-C6 179°; N8-C9-O10-C11 -1°; C9-O10-C11-F12 -180°; hydrogen bond O4-H···O1 2.02 Å | 0.076
3: O1-C2-C3-O4 0°; C2-C3-O4-H17 1°; O1-C2-C5-C6 179°; N8-C9-O10-C11 88°; C9-O10-C11-F12 -70°; hydrogen bond O4-H···O1 2.03 Å | 0.112

18
O=C(CO)c1conc1OC(F)(F)F conformer 1, 0.000 eV
O 0.213 2.287 1.769
C 0.152 1.196 1.237
C 0.271 -0.059 2.067
O 0.446 0.251 3.415
C -0.033 1.078 -0.217
C -0.133 2.110 -1.097
O -0.288 1.664 -2.340
N -0.297 0.268 -2.332
C -0.146 -0.050 -1.079
O -0.102 -1.325 -0.625
C -0.204 -2.359 -1.524
F 0.784 -2.344 -2.400
F -1.353 -2.334 -2.172
F -0.133 -3.465 -0.813
H 1.113 -0.647 1.685
H -0.629 -0.664 1.915
H 0.445 1.216 3.469
H -0.108 3.177 -0.959

18
O=C(CO)c1conc1OC(F)(F)F conformer 2, 0.076 eV
O 1.467 0.584 1.258
C 0.810 1.090 0.373
C 1.044 2.539 -0.006
O 2.035 3.107 0.794
C -0.221 0.349 -0.361
C -1.041 0.788 -1.353
O -1.852 -0.181 -1.769
N -1.589 -1.344 -1.041
C -0.632 -1.012 -0.224
O -0.072 -1.857 0.665
C -0.539 -3.145 0.739
F 0.170 -3.738 1.675
F -1.817 -3.187 1.074
F -0.376 -3.795 -0.401
H 0.101 3.085 0.102
H 1.329 2.577 -1.063
H 2.334 2.403 1.385
H -1.152 1.738 -1.846

18
O=C(CO)c1conc1OC(F)(F)F conformer 3, 0.112 eV
O -0.048 -0.989 -1.530
C -0.798 -0.480 -0.725
C -2.257 -0.885 -0.686
O -2.534 -1.846 -1.658
C -0.346 0.538 0.233
C -1.064 1.205 1.176
O -0.292 2.067 1.839
N 1.004 2.002 1.341
C 0.955 1.099 0.404
O 2.060 0.832 -0.340
C 2.902 -0.121 0.158
F 3.536 0.305 1.241
F 2.249 -1.230 0.486
F 3.780 -0.390 -0.778
H -2.481 -1.271 0.314
H -2.870 0.009 -0.842
H -1.697 -2.015 -2.112
H -2.097 1.171 1.476

**O=C(COB(O)ONc1nnn[nH]1)[C@@H]1CCC[C@@H](/C=N/O)CC1**

1: O1-C2-C3-O4 -177°; C2-C3-O4-B5 85°; C3-O4-B5-O6 5°; O4-B5-O6-H26 -179°; O4-B5-O7-N8 8° | 0.000
2: O1-C2-C3-O4 47°; C2-C3-O4-B5 -80°; C3-O4-B5-O6 26°; O4-B5-O6-H26 21°; O4-B5-O7-N8 22°; hydrogen bond O6-H···O1 1.85 Å; hydrogen bond N13-H···O4 2.15 Å | 0.021
3: O1-C2-C3-O4 -15°; C2-C3-O4-B5 146°; C3-O4-B5-O6 4°; O4-B5-O6-H26 2°; O4-B5-O7-N8 -11°; hydrogen bond N13-H···O1 1.89 Å | 0.126
4: O1-C2-C3-O4 -36°; C2-C3-O4-B5 71°; C3-O4-B5-O6 -22°; O4-B5-O6-H26 -23°; O4-B5-O7-N8 -15°; hydrogen bond O6-H···O1 1.86 Å | 0.131
5: O1-C2-C3-O4 154°; C2-C3-O4-B5 108°; C3-O4-B5-O6 -147°; O4-B5-O6-H26 13°; O4-B5-O7-N8 24°; hydrogen bond O6-H···N20 2.00 Å | 0.304

**O=C(COB(O)ONc1nnn[nH]1)[C@@H]1CCC[C@H](/C=N\O)CC1**

1: O1-C2-C3-O4 3°; C2-C3-O4-B5 -59°; C3-O4-B5-O6 163°; O4-B5-O6-H26 -13°; O4-B5-O7-N8 168°; hydrogen bond N13-H···O6 2.12 Å | 0.000
2: O1-C2-C3-O4 -85°; C2-C3-O4-B5 -130°; C3-O4-B5-O6 0°; O4-B5-O6-H26 -178°; O4-B5-O7-N8 179° | 0.147
3: O1-C2-C3-O4 -26°; C2-C3-O4-B5 75°; C3-O4-B5-O6 -29°; O4-B5-O6-H26 -23°; O4-B5-O7-N8 -22°; hydrogen bond O6-H···O1 1.87 Å; hydrogen bond N13-H···O4 2.17 Å | 0.243

**O=C(COB(O)n1cnnn1)c1c[nH]cn1**

1: O1-C2-C3-O4 147°; C2-C3-O4-B5 91°; C3-O4-B5-O6 28°; O4-B5-O6-H19 175°; O4-B5-N7-C8 10° | 0.000
2: O1-C2-C3-O4 30°; C2-C3-O4-B5 -65°; C3-O4-B5-O6 23°; O4-B5-O6-H19 19°; O4-B5-N7-C8 -173°; hydrogen bond O6-H···O1 1.79 Å | 0.155
3: O1-C2-C3-O4 -36°; C2-C3-O4-B5 68°; C3-O4-B5-O6 -22°; O4-B5-O6-H19 -19°; O4-B5-N7-C8 -6°; hydrogen bond O6-H···O1 1.82 Å | 0.191